# Conformers of CN(C)N1CCN(S(C)(=O)=O)CC1 (computed, isolated molecules, atoms numbered as in the SMILES, hydrogens last, ±0.1 kcal/mol)

conformer	shape	relative energy (kcal/mol)
1	C1-N2-N4-C5 82°; C6-N7-S8-C9 70°; N2 on N4 equatorial; S8 on N7 equatorial	0.00
2	C1-N2-N4-C5 -152°; C6-N7-S8-C9 -85°; N2 on N4 equatorial; S8 on N7 equatorial	1.73
3	C1-N2-N4-C5 -80°; C6-N7-S8-C9 70°; N2 on N4 equatorial; S8 on N7 equatorial	4.01
4	C1-N2-N4-C5 64°; C6-N7-S8-C9 70°; N2 on N4 axial; S8 on N7 equatorial	4.90
5	C1-N2-N4-C5 170°; C6-N7-S8-C9 -85°; N2 on N4 equatorial; S8 on N7 equatorial	5.57